Bond strengths (calculated, isolated molecules, 298.15 K, ±0.02 eV)

**C=CC(CO)OC#N**

| bond | radicals formed | bond dissociation enthalpy (eV) |
| --- | --- | --- |
| C-H | [CH]=CC(CO)OC#N + [H] | 4.859 |
| C-H | C=[C]C(CO)OC#N + [H] | 4.797 |
| C-O | C=CC([O])CO + [C]#N | 4.759 |
| O-H | C=CC(C[O])OC#N + [H] | 4.672 |
| C-C | [CH]=C + N#CO[CH]CO | 4.481 |
| C-O | [CH2]C(C=C)OC#N + [OH] | 4.153 |
| C-H | C=CC([CH]O)OC#N + [H] | 4.127 |
| C-H | C=C[C](CO)OC#N + [H] | 3.782 |
| C-C | C=C[CH]OC#N + [CH2]O | 3.261 |
| C-O | C=C[CH]CO + N#C[O] | 2.403 |

**C=CC(Cl)OC#N**

| bond | radicals formed | bond dissociation enthalpy (eV) |
| --- | --- | --- |
| C-H | [CH]=CC(Cl)OC#N + [H] | 4.865 |
| C-H | C=[C]C(Cl)OC#N + [H] | 4.784 |
| C-O | C=CC([O])Cl + [C]#N | 4.583 |
| C-C | [CH]=C + N#CO[CH]Cl | 4.398 |
| C-H | C=C[C](Cl)OC#N + [H] | 3.771 |
| C-Cl | C=C[CH]OC#N + [Cl] | 2.963 |
| C-O | C=C[CH]Cl + N#C[O] | 2.100 |

**C=CC(F)OC#N**

| bond | radicals formed | bond dissociation enthalpy (eV) |
| --- | --- | --- |
| C-H | [CH]=CC(F)OC#N + [H] | 4.892 |
| C-H | C=[C]C(F)OC#N + [H] | 4.864 |
| C-C | [CH]=C + N#CO[CH]F | 4.591 |
| C-O | C=CC([O])F + [C]#N | 4.518 |
| C-F | C=C[CH]OC#N + [F] | 4.431 |
| C-H | C=C[C](F)OC#N + [H] | 3.988 |
| C-O | C=C[CH]F + N#C[O] | 2.378 |

**C=CC(OC#N)C(F)F**

| bond | radicals formed | bond dissociation enthalpy (eV) |
| --- | --- | --- |
| C-F | C=CC([CH]F)OC#N + [F] | 5.126 |
| C-H | [CH]=CC(OC#N)C(F)F + [H] | 4.888 |
| C-H | C=[C]C(OC#N)C(F)F + [H] | 4.852 |
| C-O | C=CC([O])C(F)F + [C]#N | 4.722 |
| C-C | [CH]=C + N#CO[CH]C(F)F | 4.488 |
| C-H | C=CC(OC#N)[C](F)F + [H] | 4.456 |
| C-H | C=C[C](OC#N)C(F)F + [H] | 3.825 |
| C-C | C=C[CH]OC#N + F[CH]F | 3.374 |
| C-O | C=C[CH]C(F)F + N#C[O] | 2.177 |

**C=CC(OC#N)C1CC1**

| bond | radicals formed | bond dissociation enthalpy (eV) |
| --- | --- | --- |
| C-H | [CH]=CC(OC#N)C1CC1 + [H] | 4.849 |
| C-O | C=CC([O])C1CC1 + [C]#N | 4.828 |
| C-H | C=[C]C(OC#N)C1CC1 + [H] | 4.770 |
| C-H | C=CC(OC#N)C1[CH]C1 + [H] | 4.751 |
| C-H | C=CC(OC#N)[C]1CC1 + [H] | 4.694 |
| C-C | [CH]=C + N#CO[CH]C1CC1 | 4.368 |
| C-C | C=C[CH]OC#N + [CH]1CC1 | 3.791 |
| C-H | C=C[C](OC#N)C1CC1 + [H] | 3.657 |
| C-O | C=C[CH]C1CC1 + N#C[O] | 2.290 |

**C=CC(OC#N)N(C)C**

| bond | radicals formed | bond dissociation enthalpy (eV) |
| --- | --- | --- |
| C-H | [CH]=CC(OC#N)N(C)C + [H] | 4.859 |
| C-O | C=CC([O])N(C)C + [C]#N | 4.834 |
| C-H | C=[C]C(OC#N)N(C)C + [H] | 4.735 |
| C-C | [CH]=C + CN(C)[CH]OC#N | 4.379 |
| C-H | [CH2]N(C)C(C=C)OC#N + [H] | 4.118 |
| C-H | C=C[C](OC#N)N(C)C + [H] | 3.779 |
| C-N | C=CC([N]C)OC#N + [CH3] | 3.617 |
| C-N | C=C[CH]OC#N + C[N]C | 3.154 |
| C-O | C=C[CH]N(C)C + N#C[O] | 2.279 |